Conformers (computed, isolated molecules, atoms numbered as in the SMILES, hydrogens last, ±0.004 eV)

COCC/C(=N\C[S@](C)=O)OC

conformer: shape | ΔE (eV)
1: C1-O2-C3-C4 -177°; O2-C3-C4-C5 67°; C3-C4-C5-N6 -96°; C5-N6-C7-S8 -92°; N6-C7-S8-C9 -178° | 0.000
2: C1-O2-C3-C4 -83°; O2-C3-C4-C5 -71°; C3-C4-C5-N6 97°; C5-N6-C7-S8 87°; N6-C7-S8-C9 54° | 0.014
3: C1-O2-C3-C4 -180°; O2-C3-C4-C5 62°; C3-C4-C5-N6 -103°; C5-N6-C7-S8 148°; N6-C7-S8-C9 -65° | 0.021
4: C1-O2-C3-C4 104°; O2-C3-C4-C5 -63°; C3-C4-C5-N6 101°; C5-N6-C7-S8 86°; N6-C7-S8-C9 57° | 0.024
5: C1-O2-C3-C4 176°; O2-C3-C4-C5 179°; C3-C4-C5-N6 117°; C5-N6-C7-S8 -94°; N6-C7-S8-C9 179° | 0.029

C/C(=C\N(C)C)CF

1: C2-C3-N4-C5 166°; C1-C2-C7-F8 -60° | 0.000
2: C2-C3-N4-C5 9°; C1-C2-C7-F8 -64° | 0.027
3: C2-C3-N4-C5 162°; C1-C2-C7-F8 -178° | 0.060
4: C2-C3-N4-C5 -12°; C1-C2-C7-F8 -179° | 0.114

Cc1ccc(/C=C\C(=O)OCC(C)(C)C)cc1

1: C4-C5-C6-C7 -140°; C6-C7-C8-O9 -136°; C7-C8-O10-C11 -178°; C8-O10-C11-C12 -177°; O10-C11-C12-C13 -62° | 0.000
2: C4-C5-C6-C7 -140°; C6-C7-C8-O9 -133°; C7-C8-O10-C11 -175°; C8-O10-C11-C12 -177°; O10-C11-C12-C13 -179° | 0.000
3: C4-C5-C6-C7 -137°; C6-C7-C8-O9 -137°; C7-C8-O10-C11 -177°; C8-O10-C11-C12 -177°; O10-C11-C12-C13 180° | 0.002
4: C4-C5-C6-C7 1°; C6-C7-C8-O9 1°; C7-C8-O10-C11 -180°; C8-O10-C11-C12 -178°; O10-C11-C12-C13 -60° | 0.023
5: C4-C5-C6-C7 -158°; C6-C7-C8-O9 11°; C7-C8-O10-C11 179°; C8-O10-C11-C12 -103°; O10-C11-C12-C13 61° | 0.044

C#C/N=C/C=C/P(C)C

1: N3-C4-C5-C6 -179°; C5-C6-P7-C8 -124° | 0.000
2: N3-C4-C5-C6 -1°; C5-C6-P7-C8 131° | 0.140
3: N3-C4-C5-C6 -180°; C5-C6-P7-C8 -50° | 0.149
4: N3-C4-C5-C6 0°; C5-C6-P7-C8 -51° | 0.278

C#C/N=C\C=C/P(C)C

1: N3-C4-C5-C6 180°; C5-C6-P7-C8 -130° | 0.000
2: N3-C4-C5-C6 178°; C5-C6-P7-C8 -124° | 0.001